## Computed conformers of CP(C)[C@](O)(C#N)Cc1ccncc1 (isolated molecules, atoms numbered as in the SMILES, hydrogens last, ±0.1 kcal/mol)

conformer: shape | relative energy (kcal/mol)
1: C1-P2-C4-O5 167°; P2-C4-O5-H21 175°; P2-C4-C8-C9 -172°; C4-C8-C9-C10 -87° | 0.00
2: C1-P2-C4-O5 68°; P2-C4-O5-H21 57°; P2-C4-C8-C9 -62°; C4-C8-C9-C10 96° | 1.50
3: C1-P2-C4-O5 154°; P2-C4-O5-H21 175°; P2-C4-C8-C9 58°; C4-C8-C9-C10 -101° | 1.51
4: C1-P2-C4-O5 66°; P2-C4-O5-H21 -71°; P2-C4-C8-C9 -180°; C4-C8-C9-C10 -94° | 1.71
5: C1-P2-C4-O5 70°; P2-C4-O5-H21 45°; P2-C4-C8-C9 -176°; C4-C8-C9-C10 91° | 2.09